# Calculated geometry and vibrations of NS(=O)(=O)[C@@]1(/C=N\O)CCCCCCO1, C8H16N2O4S (gas phase, Å, at the energy minimum)

Harmonic vibrations (cm^-1): 57, 90, 99, 122, 138, 166, 199, 204, 223, 254, 269, 282, 315, 327, 345, 387, 398, 415, 448, 460, 490, 495, 520, 538, 574, 650, 676, 760, 769, 808, 834, 863, 881, 884, 901, 919, 950, 979, 998, 1020, 1064, 1073, 1088, 1121, 1130, 1154, 1198, 1213, 1218, 1243, 1286, 1290, 1322, 1330, 1346, 1368, 1385, 1396, 1397, 1404, 1409, 1412, 1423, 1477, 1484, 1495, 1502, 1504, 1532, 1594, 1704, 3020, 3026, 3035, 3040, 3063, 3070, 3076, 3081, 3084, 3096, 3130, 3142, 3182, 3530, 3646, 3836
Zero-point energy: 162.0 kcal/mol
Entropy at 298.15 K (vibrations below 60 cm^-1 counted as 60): 502.7 J/(mol K)
Rotational constants (GHz): 0.787, 0.509, 0.380

31
NS(=O)(=O)[C@@]1(/C=N\O)CCCCCCO1
C -1.1183 1.7294 -1.0278
N 1.2115 -1.4338 -2.3910
O 1.0174 0.3917 0.6297
H -1.8533 3.2772 0.2787
H -2.5989 0.2022 -1.2804
O 0.7092 -3.3948 0.2386
H -1.1737 -0.0282 -2.2665
H 2.2108 -0.1348 -1.2841
H -1.6333 2.3289 -1.7798
H 0.1815 -2.6857 -3.2795
O 0.3509 -1.9817 2.2588
H 1.0383 1.1039 2.5219
S 0.9487 -2.2032 0.9807
H -2.2917 1.6701 0.7925
C -1.4721 2.2594 0.3699
H 3.0820 -2.3180 0.3549
H 0.4863 2.9317 0.9503
C 0.5025 -0.7378 -0.0452
N 2.5654 -2.0964 1.1941
C -1.0076 -0.7463 -0.2525
C 0.2969 0.9640 1.7353
H -0.0506 1.8670 -1.2079
H 2.8451 -1.2231 1.6180
H -1.4805 -0.5879 0.7155
O 0.0867 -2.2454 -2.4317
C -0.3073 2.2997 1.3564
C -1.5085 0.2724 -1.2732
H -0.6410 2.7715 2.2845
C 1.3388 -0.7763 -1.3051
H -1.2906 -1.7458 -0.5755
H -0.4448 0.2702 2.1200